Effects of one substituent, computed (isolated molecules, 298.15 K, ±0.02 eV)

**Bond dissociation enthalpy**

| substituent | molecule | product | bond dissociation enthalpy (eV) |
| --- | --- | --- | --- |
| bromo | CC(=O)Oc1ccc(Br)cn1 | CC(=O)Oc1[c]cc(Br)cn1 + [H] | 4.931 |
| chloro | CC(=O)Oc1ccc(Cl)cn1 | CC(=O)Oc1[c]cc(Cl)cn1 + [H] | 4.935 |
| vinyl | C=Cc1ccc(OC(C)=O)nc1 | C=Cc1c[c]c(OC(C)=O)nc1 + [H] | 4.937 |
| dimethylamino | CC(=O)Oc1ccc(N(C)C)cn1 | CC(=O)Oc1[c]cc(N(C)C)cn1 + [H] | 4.937 |
| ethynyl | C#Cc1ccc(OC(C)=O)nc1 | C#Cc1c[c]c(OC(C)=O)nc1 + [H] | 4.937 |
| methyl | CC(=O)Oc1ccc(C)cn1 | CC(=O)Oc1[c]cc(C)cn1 + [H] | 4.938 |
| phenyl | CC(=O)Oc1ccc(-c2ccccc2)cn1 | CC(=O)Oc1[c]cc(-c2ccccc2)cn1 + [H] | 4.939 |
| acetyl | CC(=O)Oc1ccc(C(C)=O)cn1 | CC(=O)Oc1[c]cc(C(C)=O)cn1 + [H] | 4.939 |
| mercapto | CC(=O)Oc1ccc(S)cn1 | CC(=O)Oc1[c]cc(S)cn1 + [H] | 4.940 |
| H | 2-acetoxypyridine, CC(=O)Oc1ccccn1 | CC(=O)Oc1[c]cccn1 + [H] | 4.941 |
| acetoxy | CC(=O)Oc1ccc(OC(C)=O)nc1 | CC(=O)Oc1c[c]c(OC(C)=O)nc1 + [H] | 4.942 |
| methoxycarbonyl | COC(=O)c1ccc(OC(C)=O)nc1 | COC(=O)c1c[c]c(OC(C)=O)nc1 + [H] | 4.943 |
| methylthio | CSc1ccc(OC(C)=O)nc1 | CSc1c[c]c(OC(C)=O)nc1 + [H] | 4.943 |
| benzyl | CC(=O)Oc1ccc(Cc2ccccc2)cn1 | CC(=O)Oc1[c]cc(Cc2ccccc2)cn1 + [H] | 4.944 |
| hydroxymethyl | CC(=O)Oc1ccc(CO)cn1 | CC(=O)Oc1[c]cc(CO)cn1 + [H] | 4.945 |
| tert-butyl | CC(=O)Oc1ccc(C(C)(C)C)cn1 | CC(=O)Oc1[c]cc(C(C)(C)C)cn1 + [H] | 4.945 |
| cyano | CC(=O)Oc1ccc(C#N)cn1 | CC(=O)Oc1[c]cc(C#N)cn1 + [H] | 4.946 |
| carboxy | CC(=O)Oc1ccc(C(=O)O)cn1 | CC(=O)Oc1[c]cc(C(=O)O)cn1 + [H] | 4.947 |
| isopropyl | CC(=O)Oc1ccc(C(C)C)cn1 | CC(=O)Oc1[c]cc(C(C)C)cn1 + [H] | 4.949 |
| nitro | CC(=O)Oc1ccc([N+](=O)[O-])cn1 | CC(=O)Oc1[c]cc([N+](=O)[O-])cn1 + [H] | 4.949 |
| methoxy | COc1ccc(OC(C)=O)nc1 | COc1c[c]c(OC(C)=O)nc1 + [H] | 4.950 |
| amino | CC(=O)Oc1ccc(N)cn1 | CC(=O)Oc1[c]cc(N)cn1 + [H] | 4.951 |
| cyclopropyl | CC(=O)Oc1ccc(C2CC2)cn1 | CC(=O)Oc1[c]cc(C2CC2)cn1 + [H] | 4.952 |
| aminomethyl | CC(=O)Oc1ccc(CN)cn1 | CC(=O)Oc1[c]cc(CN)cn1 + [H] | 4.952 |
| ethyl | CCc1ccc(OC(C)=O)nc1 | CCc1c[c]c(OC(C)=O)nc1 + [H] | 4.952 |
| methylsulfonyl | CC(=O)Oc1ccc(S(C)(=O)=O)cn1 | CC(=O)Oc1[c]cc(S(C)(=O)=O)cn1 + [H] | 4.954 |
| trifluoromethyl | CC(=O)Oc1ccc(C(F)(F)F)cn1 | CC(=O)Oc1[c]cc(C(F)(F)F)cn1 + [H] | 4.955 |
| hydroxy | CC(=O)Oc1ccc(O)cn1 | CC(=O)Oc1[c]cc(O)cn1 + [H] | 4.957 |
| acetamido | CC(=O)Nc1ccc(OC(C)=O)nc1 | CC(=O)Nc1c[c]c(OC(C)=O)nc1 + [H] | 4.962 |
| fluoro | CC(=O)Oc1ccc(F)cn1 | CC(=O)Oc1[c]cc(F)cn1 + [H] | 4.964 |
| formyl | CC(=O)Oc1ccc(C=O)cn1 | CC(=O)Oc1[c]cc(C=O)cn1 + [H] | 4.965 |
| carbamoyl | CC(=O)Oc1ccc(C(N)=O)cn1 | CC(=O)Oc1[c]cc(C(N)=O)cn1 + [H] | 4.972 |

| substituent | molecule | product | bond dissociation enthalpy (eV) |
| --- | --- | --- | --- |
| tert-butyl | CN(CC(F)(F)F)C(=O)CC(C)(C)C | C[N]CC(F)(F)F + CC(C)(C)C[C]=O | 3.872 |
| bromo | CN(CC(F)(F)F)C(=O)CBr | C[N]CC(F)(F)F + O=[C]CBr | 3.890 |
| amino | CN(CC(F)(F)F)C(=O)CN | C[N]CC(F)(F)F + NC[C]=O | 3.902 |
| chloro | CN(CC(F)(F)F)C(=O)CCl | C[N]CC(F)(F)F + O=[C]CCl | 3.905 |
| cyclopropyl | CN(CC(F)(F)F)C(=O)CC1CC1 | C[N]CC(F)(F)F + O=[C]CC1CC1 | 3.908 |
| dimethylamino | CN(C)CC(=O)N(C)CC(F)(F)F | CN(C)C[C]=O + C[N]CC(F)(F)F | 3.912 |
| H | CC(=O)N(C)CC(F)(F)F | C[C]=O + C[N]CC(F)(F)F | 3.913 |
| methyl | CCC(=O)N(C)CC(F)(F)F | CC[C]=O + C[N]CC(F)(F)F | 3.917 |
| vinyl | C=CCC(=O)N(C)CC(F)(F)F | C=CC[C]=O + C[N]CC(F)(F)F | 3.917 |
| ethyl | CCCC(=O)N(C)CC(F)(F)F | CCC[C]=O + C[N]CC(F)(F)F | 3.922 |
| trifluoromethyl | CN(CC(F)(F)F)C(=O)CC(F)(F)F | C[N]CC(F)(F)F + O=[C]CC(F)(F)F | 3.923 |
| isopropyl | CC(C)CC(=O)N(C)CC(F)(F)F | CC(C)C[C]=O + C[N]CC(F)(F)F | 3.924 |
| fluoro | CN(CC(F)(F)F)C(=O)CF | C[N]CC(F)(F)F + O=[C]CF | 3.924 |
| methoxy | COCC(=O)N(C)CC(F)(F)F | COC[C]=O + C[N]CC(F)(F)F | 3.925 |
| isopropenyl | C=C(C)CC(=O)N(C)CC(F)(F)F | C=C(C)C[C]=O + C[N]CC(F)(F)F | 3.927 |
| dimethylphosphino | CN(CC(F)(F)F)C(=O)CP(C)C | C[N]CC(F)(F)F + CP(C)C[C]=O | 3.927 |
| mercapto | CN(CC(F)(F)F)C(=O)CS | C[N]CC(F)(F)F + O=[C]CS | 3.931 |
| acetoxy | CC(=O)OCC(=O)N(C)CC(F)(F)F | CC(=O)OC[C]=O + C[N]CC(F)(F)F | 3.932 |
| methylthio | CSCC(=O)N(C)CC(F)(F)F | CSC[C]=O + C[N]CC(F)(F)F | 3.955 |
| benzyl | CN(CC(F)(F)F)C(=O)CCc1ccccc1 | C[N]CC(F)(F)F + O=[C]CCc1ccccc1 | 3.965 |
| formyl | CN(CC(F)(F)F)C(=O)CC=O | C[N]CC(F)(F)F + O=[C]CC=O | 3.966 |
| ethynyl | C#CCC(=O)N(C)CC(F)(F)F | C#CC[C]=O + C[N]CC(F)(F)F | 3.966 |
| aminomethyl | CN(CC(F)(F)F)C(=O)CCN | C[N]CC(F)(F)F + NCC[C]=O | 3.967 |
| phenyl | CN(CC(F)(F)F)C(=O)Cc1ccccc1 | C[N]CC(F)(F)F + O=[C]Cc1ccccc1 | 3.968 |
| 4-pyridyl | CN(CC(F)(F)F)C(=O)Cc1ccncc1 | C[N]CC(F)(F)F + O=[C]Cc1ccncc1 | 3.969 |
| methoxycarbonyl | COC(=O)CC(=O)N(C)CC(F)(F)F | COC(=O)C[C]=O + C[N]CC(F)(F)F | 3.971 |
| nitro | CN(CC(F)(F)F)C(=O)C[N+](=O)[O-] | C[N]CC(F)(F)F + O=[C]C[N+](=O)[O-] | 3.978 |
| acetyl | CC(=O)CC(=O)N(C)CC(F)(F)F | CC(=O)C[C]=O + C[N]CC(F)(F)F | 3.995 |
| cyano | CN(CC(F)(F)F)C(=O)CC#N | C[N]CC(F)(F)F + N#CC[C]=O | 4.004 |
| hydroxymethyl | CN(CC(F)(F)F)C(=O)CCO | C[N]CC(F)(F)F + O=[C]CCO | 4.011 |
| carbamoyl | CN(CC(F)(F)F)C(=O)CC(N)=O | C[N]CC(F)(F)F + NC(=O)C[C]=O | 4.019 |
| carboxy | CN(CC(F)(F)F)C(=O)CC(=O)O | C[N]CC(F)(F)F + O=[C]CC(=O)O | 4.031 |
| hydroxy | CN(CC(F)(F)F)C(=O)CO | C[N]CC(F)(F)F + O=[C]CO | 4.050 |
| acetamido | CC(=O)NCC(=O)N(C)CC(F)(F)F | CC(=O)NC[C]=O + C[N]CC(F)(F)F | 4.057 |
| methylsulfonyl | CN(CC(F)(F)F)C(=O)CS(C)(=O)=O | C[N]CC(F)(F)F + CS(=O)(=O)C[C]=O | 4.112 |

**Deprotonation enthalpy**

| substituent | molecule | product | deprotonation enthalpy (eV) |
| --- | --- | --- | --- |
| nitro | O=C1CC([N+](=O)[O-])CN1O | O=C1C[C-]([N+](=O)[O-])CN1O | 14.741 |
| formyl | O=CC1CC(=O)N(O)C1 | O=C[C-]1CC(=O)N(O)C1 | 15.139 |
| acetyl | CC(=O)C1CC(=O)N(O)C1 | CC(=O)[C-]1CC(=O)N(O)C1 | 15.286 |
| carboxy | O=C(O)C1CC(=O)N(O)C1 | O=C(O)[C-]1CC(=O)N(O)C1 | 15.307 |
| methylsulfonyl | CS(=O)(=O)C1CC(=O)N(O)C1 | CS(=O)(=O)[C-]1CC(=O)N(O)C1 | 15.325 |
| methoxycarbonyl | COC(=O)C1CC(=O)N(O)C1 | COC(=O)[C-]1CC(=O)N(O)C1 | 15.459 |
| cyano | N#CC1CC(=O)N(O)C1 | N#C[C-]1CC(=O)N(O)C1 | 15.505 |
| carbamoyl | NC(=O)C1CC(=O)N(O)C1 | NC(=O)[C-]1CC(=O)N(O)C1 | 15.590 |